**Isomers, calculated (gas phase, 298.15 K)**

C15H12ClFO (±3 kJ/mol)

isomer	enthalpy above the lowest of these (kJ/mol)
O[C@@H](/C=C/c1ccc(F)cc1)c1ccc(Cl)cc1	0
Fc1ccc(CO/C=C\c2ccc(Cl)cc2)cc1	32
Fc1ccc(/C=C\OCc2ccc(Cl)cc2)cc1	33

C9H15F3OS (±1 kJ/mol)

isomer	enthalpy above the lowest of these (kJ/mol)
CC[C@@H]1[C@@H](OC)CC[C@@]1(S)C(F)(F)F	0
CC[C@@H]1[C@H](OC)CC[C@@]1(S)C(F)(F)F	3
CC[C@@H]1[C@@H](OC)CC[C@]1(S)C(F)(F)F	6
CC[C@@H]1[C@H](OC)CC[C@]1(S)C(F)(F)F	10

C8H15NO3Si (±1 kJ/mol)

isomer	enthalpy above the lowest of these (kJ/mol)
C[Si](C)(C)[C@@H]1COC(=O)[C@H]1C(N)=O	0
C[Si](C)(C)[C@@H]1COC(=O)[C@@H]1C(N)=O	6

C6H7NOS (±0.8 kJ/mol)

isomer	enthalpy above the lowest of these (kJ/mol)
C#C/C=C/C=N/[S@@](C)=O	0
C#C/C=C\C=N\[S@@](C)=O	2
C#C/C=C/C=N\[S@@](C)=O	20
C#C/C=C\C=N/[S@@](C)=O	20

C18H29NO2S (±1.3 kJ/mol)

isomer	enthalpy above the lowest of these (kJ/mol)
C=C[C@@]1([C@@H](C)[C@@H]2CCCCSO2)CC[C@H]2CC[C@]21NC(C)=O	0
C=C[C@@]1([C@@H](C)[C@H]2CCCCSO2)CC[C@@H]2CC[C@@]21NC(C)=O	1
C=C[C@@]1([C@@H](C)[C@@H]2CCCCSO2)CC[C@@H]2CC[C@@]21NC(C)=O	2
C=C[C@@]1([C@@H](C)[C@@H]2CCCCSO2)CC[C@@H]2CC[C@]21NC(C)=O	84

C3H6ClN (±0.6 kJ/mol)

isomer	enthalpy above the lowest of these (kJ/mol)
NC/C=C\Cl	0
NC/C=C/Cl	0